Calculated conformers (gas phase, atoms numbered as in the SMILES, hydrogens last, ±0.1 kcal/mol)

C=C(/C=C/CC)C(F)F:

conformer	shape	relative energy (kcal/mol)
1	C1-C2-C3-C4 -179°; C3-C4-C5-C6 -118°; C1-C2-C7-F8 -121°	0.00
2	C1-C2-C3-C4 178°; C3-C4-C5-C6 0°; C1-C2-C7-F8 -116°	0.32
3	C1-C2-C3-C4 33°; C3-C4-C5-C6 -118°; C1-C2-C7-F8 -124°	1.28
4	C1-C2-C3-C4 -35°; C3-C4-C5-C6 -121°; C1-C2-C7-F8 -121°	1.34
5	C1-C2-C3-C4 37°; C3-C4-C5-C6 121°; C1-C2-C7-F8 -119°	2.29

C=C(/C=C\CC)C(F)F:

conformer	shape	relative energy (kcal/mol)
1	C1-C2-C3-C4 41°; C3-C4-C5-C6 136°; C1-C2-C7-F8 -123°	0.00
2	C1-C2-C3-C4 46°; C3-C4-C5-C6 -109°; C1-C2-C7-F8 4°	0.54
3	C1-C2-C3-C4 -43°; C3-C4-C5-C6 -136°; C1-C2-C7-F8 1°	0.75
4	C1-C2-C3-C4 -178°; C3-C4-C5-C6 -106°; C1-C2-C7-F8 116°	1.28

c1ccc(C2CCNCC2)cc1:

conformer	shape	relative energy (kcal/mol)
1	C3-C4-C5-C6 -117°; C4 on C5 equatorial	0.00
2	C3-C4-C5-C6 -62°	6.57
3	C3-C4-C5-C6 -121°	6.78

C#C/C=N/OC(=O)CC1CCC1:

conformer	shape	relative energy (kcal/mol)
1	C3-N4-O5-C6 -179°; N4-O5-C6-O7 179°; O5-C6-C8-C9 -178°; C6-C8-C9-C10 175°	0.00
2	C3-N4-O5-C6 -178°; N4-O5-C6-O7 3°; O5-C6-C8-C9 -169°; C6-C8-C9-C10 71°	0.33
3	C3-N4-O5-C6 178°; N4-O5-C6-O7 0°; O5-C6-C8-C9 -176°; C6-C8-C9-C10 70°	0.34
4	C3-N4-O5-C6 -180°; N4-O5-C6-O7 -179°; O5-C6-C8-C9 79°; C6-C8-C9-C10 167°	0.53
5	C3-N4-O5-C6 -179°; N4-O5-C6-O7 179°; O5-C6-C8-C9 -179°; C6-C8-C9-C10 172°	0.73

CO/C(Cl)=C/c1c[nH]c([C@H](C)O)c1[C@H](O)[N+](=O)[O-]:

conformer	shape	relative energy (kcal/mol)
1	C1-O2-C3-Cl4 -180°; C3-C5-C6-C7 -29°; N8-C9-C10-C11 -37°; C9-C10-O12-H29 51°; C9-C13-C14-O15 32°; hydrogen bond O12-H···O18 2.02 Å; hydrogen bond O15-H···O12 1.74 Å	0.00
2	C1-O2-C3-Cl4 179°; C3-C5-C6-C7 43°; N8-C9-C10-C11 -84°; C9-C10-O12-H29 -44°; C9-C13-C14-O15 -137°; hydrogen bond O12-H···O18 2.13 Å	2.11
3	C1-O2-C3-Cl4 -54°; C3-C5-C6-C7 87°; N8-C9-C10-C11 -67°; C9-C10-O12-H29 74°; C9-C13-C14-O15 49°; hydrogen bond O12-H···O18 1.88 Å; hydrogen bond O15-H···O12 1.82 Å	2.73
4	C1-O2-C3-Cl4 66°; C3-C5-C6-C7 108°; N8-C9-C10-C11 79°; C9-C10-O12-H29 -65°; C9-C13-C14-O15 -98°	4.30

CO/C(Cl)=C/c1c[nH]c([C@H](C)O)c1[C@@H](O)[N+](=O)[O-]:

conformer	shape	relative energy (kcal/mol)
1	C1-O2-C3-Cl4 -180°; C3-C5-C6-C7 26°; N8-C9-C10-C11 -87°; C9-C10-O12-H29 -46°; C9-C13-C14-O15 -28°; hydrogen bond O12-H···O18 2.14 Å; hydrogen bond O15-H···O12 1.76 Å	0.00
2	C1-O2-C3-Cl4 61°; C3-C5-C6-C7 22°; N8-C9-C10-C11 -84°; C9-C10-O12-H29 -47°; C9-C13-C14-O15 -32°; hydrogen bond O12-H···O18 2.06 Å; hydrogen bond O15-H···O12 1.76 Å	1.24
3	C1-O2-C3-Cl4 179°; C3-C5-C6-C7 31°; N8-C9-C10-C11 3°; C9-C10-O12-H29 58°; C9-C13-C14-O15 -44°; hydrogen bond O15-H···O12 1.80 Å	2.45
4	C1-O2-C3-Cl4 -63°; C3-C5-C6-C7 19°; N8-C9-C10-C11 4°; C9-C10-O12-H29 59°; C9-C13-C14-O15 -47°; hydrogen bond O15-H···O12 1.81 Å	3.39